**Calculated bonds broken and formed (gas phase, 298.15 K, bond dissociation enthalpies in kcal/mol, machine-learned potential, ±0.5 kcal/mol)**

CC(=O)ON1CCCC1=O + Cl -> CC(=O)ON1CC(Cl)CC1=O + [H][H]
Broken: C-H in CC(=O)ON1CCCC1=O 99.1, Cl-H in Cl 103.0
Formed: C-Cl in CC(=O)ON1CC(Cl)CC1=O 82.2, H-H in [H][H] 104.1
ΔH = 202.1 - 186.3 = 15.8 kcal/mol